## Conformers, calculated (gas phase, atoms numbered as in the SMILES, hydrogens last, from a machine-learned potential, ±0.4 kJ/mol)

### CS[C@@H](CCN)CCBr

conformer: shape, relative energy (kJ/mol)
1: C1-S2-C3-C4 79°; S2-C3-C4-C5 -156°; C3-C4-C5-N6 69°; C4-C5-N6-H18 73°; S2-C3-C7-C8 70°, 0.0
2: C1-S2-C3-C4 172°; S2-C3-C4-C5 -57°; C3-C4-C5-N6 -52°; C4-C5-N6-H18 -163°; S2-C3-C7-C8 -61°, 1.5
3: C1-S2-C3-C4 -56°; S2-C3-C4-C5 -48°; C3-C4-C5-N6 -56°; C4-C5-N6-H18 80°; S2-C3-C7-C8 176°, 2.4
4: C1-S2-C3-C4 -56°; S2-C3-C4-C5 -160°; C3-C4-C5-N6 178°; C4-C5-N6-H18 60°; S2-C3-C7-C8 61°, 4.0
5: C1-S2-C3-C4 175°; S2-C3-C4-C5 -58°; C3-C4-C5-N6 -53°; C4-C5-N6-H18 68°; S2-C3-C7-C8 -62°, 4.3

### Cc1nc(Cc2ccccc2)co1

1: N3-C4-C5-C6 179°; C4-C5-C6-C7 92°, 0.0
2: N3-C4-C5-C6 -71°; C4-C5-C6-C7 -114°, 3.2
3: N3-C4-C5-C6 -72°; C4-C5-C6-C7 -109°, 3.2
4: N3-C4-C5-C6 64°; C4-C5-C6-C7 65°, 4.3

### Cc1ccc(C(C)C)o1

1: C4-C5-C6-C7 -119°, 0.0
2: C4-C5-C6-C7 118°, 1.3
3: C4-C5-C6-C7 61°, 6.7

### C=C[C@@H]1CO[C@@H]2[C@H](S)C[C@H](CCO)[C@@H]3C[C@H](C)C[C@@]123

1: C1-C2-C3-C4 -125°; C6-C7-S8-H28 -52°; C9-C10-C11-C12 56°; C10-C11-C12-O13 60°; C11-C12-O13-H36 -73°, 0.0
2: C1-C2-C3-C4 -122°; C6-C7-S8-H28 -52°; C9-C10-C11-C12 149°; C10-C11-C12-O13 -61°; C11-C12-O13-H36 -63°, 1.1
3: C1-C2-C3-C4 -123°; C6-C7-S8-H28 -55°; C9-C10-C11-C12 55°; C10-C11-C12-O13 -80°; C11-C12-O13-H36 177°, 2.2
4: C1-C2-C3-C4 10°; C6-C7-S8-H28 -53°; C9-C10-C11-C12 62°; C10-C11-C12-O13 175°; C11-C12-O13-H36 176°, 4.9
5: C1-C2-C3-C4 -113°; C6-C7-S8-H28 -51°; C9-C10-C11-C12 67°; C10-C11-C12-O13 178°; C11-C12-O13-H36 66°, 5.6

### C=C[C@@H]1CO[C@H]2[C@@H](S)C[C@@H](CCO)[C@H]3C[C@@H](C)C[C@]132

1: C1-C2-C3-C4 -122°; C6-C7-S8-H28 -48°; C9-C10-C11-C12 -178°; C10-C11-C12-O13 58°; C11-C12-O13-H36 -180°, 0.0
2: C1-C2-C3-C4 -125°; C6-C7-S8-H28 -48°; C9-C10-C11-C12 -176°; C10-C11-C12-O13 179°; C11-C12-O13-H36 -58°, 3.7
3: C1-C2-C3-C4 21°; C6-C7-S8-H28 -46°; C9-C10-C11-C12 -179°; C10-C11-C12-O13 60°; C11-C12-O13-H36 -68°, 4.6
4: C1-C2-C3-C4 -124°; C6-C7-S8-H28 -49°; C9-C10-C11-C12 -74°; C10-C11-C12-O13 -178°; C11-C12-O13-H36 -178°, 5.7
5: C1-C2-C3-C4 -124°; C6-C7-S8-H28 -47°; C9-C10-C11-C12 -75°; C10-C11-C12-O13 178°; C11-C12-O13-H36 60°, 5.9